Conformers, calculated (isolated molecules, atoms numbered as in the SMILES, hydrogens last, from a machine-learned potential, ±0.1 kcal/mol):

CS(=O)(=O)[C@@H](F)CC(F)F

| conformer | shape | ΔE (kcal/mol) |
| --- | --- | --- |
| 1 | C1-S2-C5-F6 54°; S2-C5-C7-C8 178°; C5-C7-C8-F9 -61° | 0.00 |
| 2 | C1-S2-C5-F6 56°; S2-C5-C7-C8 78°; C5-C7-C8-F9 174° | 0.35 |
| 3 | C1-S2-C5-F6 53°; S2-C5-C7-C8 162°; C5-C7-C8-F9 -59° | 1.01 |
| 4 | C1-S2-C5-F6 -55°; S2-C5-C7-C8 176°; C5-C7-C8-F9 179° | 1.43 |
| 5 | C1-S2-C5-F6 51°; S2-C5-C7-C8 163°; C5-C7-C8-F9 -180° | 1.86 |

CS(=O)(=O)[C@@H](F)CO

| conformer | shape | ΔE (kcal/mol) |
| --- | --- | --- |
| 1 | C1-S2-C5-F6 65°; S2-C5-C7-O8 78°; C5-C7-O8-H15 -62°; hydrogen bond O8-H···O3 2.14 Å | 0.00 |
| 2 | C1-S2-C5-F6 -56°; S2-C5-C7-O8 -69°; C5-C7-O8-H15 -66° | 0.77 |
| 3 | C1-S2-C5-F6 54°; S2-C5-C7-O8 177°; C5-C7-O8-H15 69° | 0.85 |
| 4 | C1-S2-C5-F6 -50°; S2-C5-C7-O8 -62°; C5-C7-O8-H15 180° | 1.86 |
| 5 | C1-S2-C5-F6 50°; S2-C5-C7-O8 166°; C5-C7-O8-H15 167° | 2.19 |

CS(=O)(=O)[C@@H](F)CS

| conformer | shape | ΔE (kcal/mol) |
| --- | --- | --- |
| 1 | C1-S2-C5-F6 54°; S2-C5-C7-S8 174°; C5-C7-S8-H15 64° | 0.00 |
| 2 | C1-S2-C5-F6 52°; S2-C5-C7-S8 83°; C5-C7-S8-H15 -63° | 0.71 |
| 3 | C1-S2-C5-F6 -54°; S2-C5-C7-S8 172°; C5-C7-S8-H15 61° | 1.13 |
| 4 | C1-S2-C5-F6 51°; S2-C5-C7-S8 174°; C5-C7-S8-H15 -80° | 1.17 |
| 5 | C1-S2-C5-F6 -41°; S2-C5-C7-S8 -69°; C5-C7-S8-H15 -65° | 1.54 |

CS(=O)(=O)[C@@H](F)Cc1ccc(N)cc1

| conformer | shape | ΔE (kcal/mol) |
| --- | --- | --- |
| 1 | C1-S2-C5-F6 -44°; S2-C5-C7-C8 -61°; C5-C7-C8-C9 104°; C10-C11-N12-H23 26° | 0.00 |
| 2 | C1-S2-C5-F6 51°; S2-C5-C7-C8 174°; C5-C7-C8-C9 -97°; C10-C11-N12-H23 -157° | 0.31 |
| 3 | C1-S2-C5-F6 52°; S2-C5-C7-C8 175°; C5-C7-C8-C9 83°; C10-C11-N12-H23 -27° | 0.35 |
| 4 | C1-S2-C5-F6 39°; S2-C5-C7-C8 68°; C5-C7-C8-C9 79°; C10-C11-N12-H23 -27° | 1.46 |
| 5 | C1-S2-C5-F6 39°; S2-C5-C7-C8 69°; C5-C7-C8-C9 82°; C10-C11-N12-H23 27° | 1.66 |